Reaction enthalpies from bond strengths (calculated, gas phase, 298.15 K, bond dissociation enthalpies in kJ/mol, ±2 kJ/mol)

CC(=CF)OC(F)(F)F + ClCl (chlorine) -> FC=C(CCl)OC(F)(F)F + Cl (hydrogen chloride); broken C-H in CC(=CF)OC(F)(F)F 369.1, Cl-Cl in ClCl (chlorine) 242.0; formed C-Cl in FC=C(CCl)OC(F)(F)F 279.4, H-Cl in Cl (hydrogen chloride) 431.1; ΔH 611.1 - 710.5 = -99.4 kJ/mol